Electron affinities of radicals (computed, gas phase, 298.15 K, ±2 kJ/mol)

radical,anion,electron affinity (kJ/mol)
[O]Cc1nc(Cc2ccccc2)co1,[O-]Cc1nc(Cc2ccccc2)co1,223.0